## Computed bond strengths (isolated molecules, 298.15 K, some bonds left out, ±2 kJ/mol)

### Nc1nc(C2CC2)cs1

bond: radicals formed | bond dissociation enthalpy (kJ/mol)
C-H: Nc1nc(C2CC2)[c]s1 + hydrogen atom, [H] | 495
C-C: Nc1n[c]cs1 + [CH]1CC1 | 481
C-H: Nc1nc(C2[CH]C2)cs1 + hydrogen atom, [H] | 454
C-N: amino radical, [NH2] + [c]1nc(C2CC2)cs1 | 433
C-H: Nc1nc([C]2CC2)cs1 + hydrogen atom, [H] | 408
N-H: [NH]c1nc(C2CC2)cs1 + hydrogen atom, [H] | 353

### CC(=O)C(N)C(=O)NCN(C)C

N-H: CC(=O)C(N)C(=O)[N]CN(C)C + hydrogen atom, [H] | 468
C-N: CC(=O)C(N)[C]=O + CN(C)C[NH] | 431
N-H: CC(=O)C([NH])C(=O)NCN(C)C + hydrogen atom, [H] | 428
C-H: [CH2]C(=O)C(N)C(=O)NCN(C)C + hydrogen atom, [H] | 401
C-N: CC(=O)C(N)C([NH])=O + [CH2]N(C)C | 393
C-H: [CH2]N(C)CNC(=O)C(N)C(C)=O + hydrogen atom, [H] | 388
C-H: CC(=O)C(N)C(=O)N[CH]N(C)C + hydrogen atom, [H] | 386
C-C: methyl radical, [CH3] + CN(C)CNC(=O)C(N)[C]=O | 372
C-N: C[N]CNC(=O)C(N)C(C)=O + methyl radical, [CH3] | 337
C-N: CC(=O)[CH]C(=O)NCN(C)C + amino radical, [NH2] | 335
C-H: CC(=O)[C](N)C(=O)NCN(C)C + hydrogen atom, [H] | 330
C-N: [CH2]NC(=O)C(N)C(C)=O + C[N]C | 316
C-C: acetyl radical, C[C]=O + CN(C)CNC(=O)[CH]N | 291

### c1coc(-c2ccon2)c1

C-C: [c]1ccco1 + [c]1ccon1 | 549
C-H: [c]1conc1-c1ccco1 + hydrogen atom, [H] | 512
C-H: [c]1ccoc1-c1ccon1 + hydrogen atom, [H] | 506
C-H: [c]1ccc(-c2ccon2)o1 + hydrogen atom, [H] | 503
C-H: [c]1coc(-c2ccon2)c1 + hydrogen atom, [H] | 503
C-H: [c]1cc(-c2ccco2)no1 + hydrogen atom, [H] | 498